Isomers, computed (gas phase, 298.15 K)

**C9H17NO3 (±0.01 eV)**

isomer: ΔH relative to the lowest isomer listed (eV)
- CO/C(CC(C)C)=N/CCC(=O)O: 0.000
- CO/C(CC(C)C)=N\CCC(=O)O: 0.168

**C7H13NO2 (±0.009 eV)**

- CC(C)[C@@H]1C[C@H](N)C(=O)O1: 0.000
- CC(C)[C@@H]1C[C@@H](N)C(=O)O1: 0.054

**C4HF4NO (±0.02 eV)**

- Fc1nc(C(F)(F)F)co1: 0.000
- Fc1coc(C(F)(F)F)n1: 0.265
- Fc1cc(C(F)(F)F)no1: 1.202
- Fc1cc(C(F)(F)F)on1: 1.219

**C10H10O2 (±0.01 eV)**

- C#C/C=C/C=C/C=C\OC(C)=O: 0.000
- C#C/C=C/C=C/C=C/OC(C)=O: 0.009
- C#C/C=C/C=C\C=C/OC(C)=O: 0.065
- C#C/C=C/C=C\C=C\OC(C)=O: 0.067